Reaction enthalpies from bond strengths (calculated, gas phase, 298.15 K, bond dissociation enthalpies in kJ/mol, ±1.9 kJ/mol)

Cc1ccc(C#N)o1 + [H][H] (hydrogen) -> N#Cc1ccco1 (2-cyanofuran) + C (methane); broken C-C in Cc1ccc(C#N)o1 479, H-H in [H][H] (hydrogen) 435; formed C-H in N#Cc1ccco1 (2-cyanofuran) 504, C-H in C (methane) 438; ΔH 914 - 942 = -28 kJ/mol